Computed vibrations (isolated molecules, harmonic)

N#CN1CCC[C@H](Cl)CC1, C7H11ClN2:

Vibrational wavenumbers, cm⁻¹: 75, 102, 132, 160, 210, 260, 313, 380, 391, 402, 515, 575, 605, 643, 709, 748, 770, 827, 873, 916, 975, 998, 1043, 1072, 1087, 1159, 1182, 1188, 1226, 1249, 1294, 1313, 1320, 1355, 1375, 1392, 1400, 1409, 1413, 1422, 1474, 1487, 1493, 1501, 1512, 2265, 3033, 3039, 3051, 3069, 3071, 3085, 3089, 3096, 3102, 3124, 3129
Zero-point energy: 111.6 kcal/mol
Entropy at 298.15 K (vibrations below 60 cm^-1 counted as 60): 401.6 J/(mol K)
Rotational constants (GHz): 2.027, 0.863, 0.789

CP(C)/C=C/C=C\N, C6H12NP:

Vibrational wavenumbers, cm⁻¹: 34, 90, 97, 159, 193, 197, 213, 251, 266, 345, 356, 365, 488, 581, 640, 688, 721, 756, 810, 820, 838, 890, 928, 953, 967, 994, 1033, 1116, 1176, 1256, 1312, 1314, 1326, 1338, 1444, 1466, 1467, 1476, 1482, 1631, 1656, 1705, 3023, 3025, 3094, 3111, 3111, 3129, 3129, 3130, 3182, 3201, 3587, 3695
Zero-point energy: 106.2 kcal/mol
Entropy at 298.15 K (vibrations below 60 cm^-1 counted as 60): 424.9 J/(mol K)
Rotational constants (GHz): 4.272, 0.605, 0.597

CP(C)/C=C\C=C/N, C6H12NP:

Vibrational wavenumbers, cm⁻¹: 8, 55, 106, 186, 194, 205, 219, 235, 270, 276, 400, 502, 517, 586, 673, 688, 717, 726, 730, 789, 828, 892, 923, 954, 968, 983, 1019, 1094, 1176, 1250, 1311, 1314, 1326, 1369, 1454, 1466, 1468, 1478, 1481, 1609, 1658, 1702, 3025, 3027, 3114, 3114, 3120, 3126, 3128, 3143, 3178, 3199, 3587, 3693
Zero-point energy: 106.2 kcal/mol
Entropy at 298.15 K (vibrations below 60 cm^-1 counted as 60): 423.9 J/(mol K)
Rotational constants (GHz): 4.455, 0.703, 0.662

O=C=C(CCl)Cc1ccc(Cl)cc1, C10H8Cl2O:

Vibrational wavenumbers, cm⁻¹: 24, 30, 49, 72, 136, 150, 171, 258, 297, 335, 369, 396, 415, 445, 518, 540, 642, 655, 675, 708, 731, 781, 830, 844, 856, 914, 942, 968, 983, 1036, 1119, 1120, 1167, 1193, 1197, 1230, 1252, 1290, 1308, 1322, 1345, 1433, 1442, 1484, 1487, 1531, 1623, 1646, 2183, 3045, 3090, 3098, 3161, 3176, 3179, 3212, 3213
Zero-point energy: 96.2 kcal/mol
Entropy at 298.15 K (vibrations below 60 cm^-1 counted as 60): 472.3 J/(mol K)
Rotational constants (GHz): 1.103, 0.287, 0.245